**Bond dissociation enthalpy by substituent, computed (isolated molecules, 298.15 K, machine-learned potential, ±2 kJ/mol)**

substituent,molecule,product,bond dissociation enthalpy (kJ/mol)
H,CC#CCC1CC1,[C]#CC + [CH2]C1CC1,508
aminomethyl,NCCC#CCC1CC1,[C]#CCCN + [CH2]C1CC1,509
ethyl,CCCC#CCC1CC1,[C]#CCCC + [CH2]C1CC1,510
isopropyl,CC(C)CC#CCC1CC1,[C]#CCC(C)C + [CH2]C1CC1,510
nitro,O=[N+]([O-])CC#CCC1CC1,[C]#CC[N+](=O)[O-] + [CH2]C1CC1,520